# Calculated bonds broken and formed (gas phase, 298.15 K, bond dissociation enthalpies in kcal/mol, from a machine-learned potential, ±0.5 kcal/mol)

CCC#CCCF + BrBr → FCCBr + CCC#CBr: ΔH 5.4 kcal/mol
  broken: C-C in CCC#CCCF 124.9, Br-Br in BrBr 46.0
  formed: C-Br in FCCBr 70.0, C-Br in CCC#CBr 95.5

C=CBCC#N + C → C=CBCC + C#N: ΔH 13.5 kcal/mol
  broken: C-C in C=CBCC#N 115.2, C-H in C 104.7
  formed: C-C in C=CBCC 80.1, C-H in C#N 126.3

OOCCCF + ClCl → OOCC(Cl)CF + Cl: ΔH -28.5 kcal/mol
  broken: C-H in OOCCCF 99.7, Cl-Cl in ClCl 57.8
  formed: C-Cl in OOCC(Cl)CF 83.0, H-Cl in Cl 103.0

OCCCC(Br)CO + CCl → C + OCCC(Cl)C(Br)CO: ΔH -5.1 kcal/mol
  broken: H-C in OCCCC(Br)CO 95.7, C-Cl in CCl 83.6
  formed: H-C in C 104.7, C-Cl in OCCC(Cl)C(Br)CO 79.7

CC(C)(C)CP + CCl → C + CC(C)(C)C(P)Cl: ΔH -4.3 kcal/mol
  broken: H-C in CC(C)(C)CP 96.1, C-Cl in CCl 83.6
  formed: H-C in C 104.7, C-Cl in CC(C)(C)C(P)Cl 79.3